## Effects of one substituent, calculated (gas phase, 298.15 K, from a machine-learned potential, ±1.9 kJ/mol)

### Bond dissociation enthalpy

substituent	molecule	product	bond dissociation enthalpy (kJ/mol)
formyl	CS(=O)(=O)COC(=O)C(O)C=O	CS(=O)(=O)CO[C]=O + O=C[CH]O	302.4
ethynyl	C#CC(O)C(=O)OCS(C)(=O)=O	C#C[CH]O + CS(=O)(=O)CO[C]=O	320.0
carboxy	CS(=O)(=O)COC(=O)C(O)C(=O)O	CS(=O)(=O)CO[C]=O + O=C(O)[CH]O	322.2
methoxycarbonyl	COC(=O)C(O)C(=O)OCS(C)(=O)=O	COC(=O)[CH]O + CS(=O)(=O)CO[C]=O	322.4
nitro	CS(=O)(=O)COC(=O)C(O)[N+](=O)[O-]	CS(=O)(=O)CO[C]=O + O=[N+]([O-])[CH]O	322.8
cyano	CS(=O)(=O)COC(=O)C(O)C#N	CS(=O)(=O)CO[C]=O + N#C[CH]O	327.1
methylthio	CSC(O)C(=O)OCS(C)(=O)=O	CS[CH]O + CS(=O)(=O)CO[C]=O	361.6
mercapto	CS(=O)(=O)COC(=O)C(O)S	CS(=O)(=O)CO[C]=O + O[CH]S	364.9
methylsulfonyl	CS(=O)(=O)COC(=O)C(O)S(C)(=O)=O	CS(=O)(=O)CO[C]=O + CS(=O)(=O)[CH]O	365.7
chloro	CS(=O)(=O)COC(=O)C(O)Cl	CS(=O)(=O)CO[C]=O + O[CH]Cl	369.2
acetamido	CC(=O)NC(O)C(=O)OCS(C)(=O)=O	CC(=O)N[CH]O + CS(=O)(=O)CO[C]=O	371.1
dimethylamino	CN(C)C(O)C(=O)OCS(C)(=O)=O	CN(C)[CH]O + CS(=O)(=O)CO[C]=O	375.3
amino	CS(=O)(=O)COC(=O)C(N)O	CS(=O)(=O)CO[C]=O + N[CH]O	377.5
acetoxy	CC(=O)OC(O)C(=O)OCS(C)(=O)=O	CC(=O)O[CH]O + CS(=O)(=O)CO[C]=O	377.9
cyclopropyl	CS(=O)(=O)COC(=O)C(O)C1CC1	CS(=O)(=O)CO[C]=O + O[CH]C1CC1	381.1
methyl	CC(O)C(=O)OCS(C)(=O)=O	C[CH]O + CS(=O)(=O)CO[C]=O	381.3
H	CS(=O)(=O)COC(=O)CO	CS(=O)(=O)CO[C]=O + [CH2]O	381.9
tert-butyl	CC(C)(C)C(O)C(=O)OCS(C)(=O)=O	CC(C)(C)[CH]O + CS(=O)(=O)CO[C]=O	384.4
ethyl	CCC(O)C(=O)OCS(C)(=O)=O	CC[CH]O + CS(=O)(=O)CO[C]=O	386.6
isopropyl	CC(C)C(O)C(=O)OCS(C)(=O)=O	CC(C)[CH]O + CS(=O)(=O)CO[C]=O	387.0

### Proton affinity

substituent	molecule	product	proton affinity (kJ/mol)
nitro	N#Cc1cc([N+](=O)[O-])[nH]n1	N#Cc1cc([N+](=O)[O-])[nH][nH+]1	768.2
trifluoromethyl	N#Cc1cc(C(F)(F)F)[nH]n1	N#Cc1cc(C(F)(F)F)[nH][nH+]1	792.5
formyl	N#Cc1cc(C=O)[nH]n1	N#Cc1cc(C=O)[nH][nH+]1	803.6
fluoro	N#Cc1cc(F)[nH]n1	N#Cc1cc(F)[nH][nH+]1	809.0
chloro	N#Cc1cc(Cl)[nH]n1	N#Cc1cc(Cl)[nH][nH+]1	815.4
bromo	N#Cc1cc(Br)[nH]n1	N#Cc1cc(Br)[nH][nH+]1	819.2
acetyl	CC(=O)c1cc(C#N)n[nH]1	CC(=O)c1cc(C#N)[nH+][nH]1	820.5
methoxycarbonyl	COC(=O)c1cc(C#N)n[nH]1	COC(=O)c1cc(C#N)[nH+][nH]1	824.8
carbamoyl	N#Cc1cc(C(N)=O)[nH]n1	N#Cc1cc(C(N)=O)[nH][nH+]1	826.0
mercapto	N#Cc1cc(S)[nH]n1	N#Cc1cc(S)[nH][nH+]1	831.6
vinyl	C=Cc1cc(C#N)n[nH]1	C=Cc1cc(C#N)[nH+][nH]1	849.3
ethyl	CCc1cc(C#N)n[nH]1	CCc1cc(C#N)[nH+][nH]1	856.8
acetoxy	CC(=O)Oc1cc(C#N)n[nH]1	CC(=O)Oc1cc(C#N)[nH+][nH]1	858.0
cyclopropyl	N#Cc1cc(C2CC2)[nH]n1	N#Cc1cc(C2CC2)[nH][nH+]1	860.9
phenyl	N#Cc1cc(-c2ccccc2)[nH]n1	N#Cc1cc(-c2ccccc2)[nH][nH+]1	861.7
isopropyl	CC(C)c1cc(C#N)n[nH]1	CC(C)c1cc(C#N)[nH+][nH]1	861.8
hydroxymethyl	N#Cc1cc(CO)[nH]n1	N#Cc1cc(CO)[nH][nH+]1	861.8
aminomethyl	N#Cc1cc(CN)[nH]n1	N#Cc1cc(CN)[nH][nH+]1	872.7
benzyl	N#Cc1cc(Cc2ccccc2)[nH]n1	N#Cc1cc(Cc2ccccc2)[nH][nH+]1	872.8
dimethylamino	CN(C)c1cc(C#N)n[nH]1	CN(C)c1cc(C#N)[nH+][nH]1	897.3

substituent	molecule	product	proton affinity (kJ/mol)
trifluoromethyl	CCC(=O)CC(F)(F)F	CCC(=[OH+])CC(F)(F)F	789.2
nitro	CCC(=O)C[N+](=O)[O-]	CCC(=[OH+])C[N+](=O)[O-]	795.7
fluoro	CCC(=O)CF	CCC(=[OH+])CF	800.5
sulfooxy	CCC(=O)COS(=O)(=O)O	CCC(=[OH+])COS(=O)(=O)O	804.4
chloro	CCC(=O)CCl	CCC(=[OH+])CCl	811.3
hydroxy	CCC(=O)CO	CCC(=[OH+])CO	829.8
fluoromethyl	CCC(=O)CCF	CCC(=[OH+])CCF	830.2
ethynyl	C#CCC(=O)CC	C#CCC(=[OH+])CC	832.0
methyl	CCC(=O)CC	CCC(=[OH+])CC	834.3
ethyl	CCCC(=O)CC	CCCC(=[OH+])CC	838.3
formyl	CCC(=O)CC=O	CCC(=[OH+])CC=O	845.2
vinyl	C=CCC(=O)CC	C=CCC(=[OH+])CC	845.9
tert-butyl	CCC(=O)CC(C)(C)C	CCC(=[OH+])CC(C)(C)C	849.7
methylthio	CCC(=O)CSC	CCC(=[OH+])CSC	849.8
2-furyl	CCC(=O)Cc1ccco1	CCC(=[OH+])Cc1ccco1	852.0
carboxy	CCC(=O)CC(=O)O	CCC(=[OH+])CC(=O)O	855.6
phenyl	CCC(=O)Cc1ccccc1	CCC(=[OH+])Cc1ccccc1	857.9
benzyl	CCC(=O)CCc1ccccc1	CCC(=[OH+])CCc1ccccc1	864.4
acetyl	CCC(=O)CC(C)=O	CCC(=[OH+])CC(C)=O	873.0
methoxycarbonyl	CCC(=O)CC(=O)OC	CCC(=[OH+])CC(=O)OC	876.4